## Conformers (calculated, gas phase, atoms numbered as in the SMILES, hydrogens last, ±0.004 eV)

### CO[C@H]1CN[C@@H](N)S[C@H](OC)C1

conformer,shape,energy above the lowest (eV)
1,C1-O2-C3-C4 72°; N5-C6-N7-H21 65°; S8-C9-O10-C11 67°,0.000
2,C1-O2-C3-C4 81°; N5-C6-N7-H21 -58°; S8-C9-O10-C11 145°,0.038
3,C1-O2-C3-C4 81°; N5-C6-N7-H21 58°; S8-C9-O10-C11 144°,0.054
4,C1-O2-C3-C4 82°; N5-C6-N7-H21 -179°; S8-C9-O10-C11 77°,0.070
5,C1-O2-C3-C4 171°; N5-C6-N7-H21 -178°; S8-C9-O10-C11 76°,0.075

### CO[C@H]1CN[C@@H](N)S[C@@H](OC)C1

conformer,shape,energy above the lowest (eV)
1,C1-O2-C3-C4 67°; N5-C6-N7-H21 -56°; S8-C9-O10-C11 -73°,0.000
2,C1-O2-C3-C4 160°; N5-C6-N7-H21 -58°; S8-C9-O10-C11 -70°,0.027
3,C1-O2-C3-C4 69°; N5-C6-N7-H21 74°; S8-C9-O10-C11 -73°,0.051
4,C1-O2-C3-C4 -65°; N5-C6-N7-H21 -58°; S8-C9-O10-C11 -72°,0.088
5,C1-O2-C3-C4 68°; N5-C6-N7-H21 -55°; S8-C9-O10-C11 60°,0.105

### CO[C@H]1CN[C@H](NC(=O)N2CC[C@H]3CC[C@@H]3C2)[C@@H]1OC(F)(F)F

conformer,shape,energy above the lowest (eV)
1,C1-O2-C3-C4 167°; N5-C6-N7-C8 176°; C6-N7-C8-O9 -12°; N7-C8-N10-C11 -165°; C6-C18-O19-C20 147°,0.000
2,C1-O2-C3-C4 172°; N5-C6-N7-C8 178°; C6-N7-C8-O9 -9°; N7-C8-N10-C11 -1°; C6-C18-O19-C20 141°,0.040
3,C1-O2-C3-C4 172°; N5-C6-N7-C8 178°; C6-N7-C8-O9 -12°; N7-C8-N10-C11 -175°; C6-C18-O19-C20 141°,0.082
4,C1-O2-C3-C4 81°; N5-C6-N7-C8 177°; C6-N7-C8-O9 -13°; N7-C8-N10-C11 -173°; C6-C18-O19-C20 138°,0.115
5,C1-O2-C3-C4 -55°; N5-C6-N7-C8 71°; C6-N7-C8-O9 -9°; N7-C8-N10-C11 -1°; C6-C18-O19-C20 158°,0.116